# Geometry, computed (isolated molecules, Å, at the energy minimum)

22
C6H12N2OS
H 2.4540 1.3350 -0.1534
S -1.1628 -2.2713 0.9740
H 2.1846 -0.6515 1.0657
H 1.6461 1.6926 -2.3165
H -2.8524 -0.7289 0.2663
C -2.0778 -1.3066 -0.2500
C -0.7490 0.6309 -0.2523
H 0.4444 1.0471 1.4456
H -2.5425 -2.0101 -0.9344
C 1.1756 0.9454 -1.6819
C -0.4989 -0.8195 1.8240
C 1.4818 -0.4048 0.2686
H 0.2043 -1.1867 2.5714
H -1.5893 1.1828 0.1905
N -0.0939 1.4919 -1.2068
H 0.0408 2.4062 -0.7960
H -1.3155 -0.3195 2.3500
O -1.2637 -0.4548 -1.0079
H 1.2654 -1.3268 -0.2719
H 0.9410 0.0745 -2.2921
C 0.1894 0.1501 0.8672
N 2.1183 0.5240 -0.6601

Structure: C1NC[C@@H]2CSCO[C@@H]2N1